**Computed bond strengths (gas phase, 298.15 K, some bonds left out, machine-learned potential, ±0.5 kcal/mol)**

CS(=O)(=O)CC#CCS:

| bond | radicals formed | bond dissociation enthalpy (kcal/mol) |
| --- | --- | --- |
| C-C | [CH2]S(C)(=O)=O + [C]#CCS | 126.9 |
| C-C | [C]#CCS(C)(=O)=O + [CH2]S | 118.7 |
| C-H | [CH2]S(=O)(=O)CC#CCS + [H] | 104.7 |
| C-H | CS(=O)(=O)[CH]C#CCS + [H] | 91.1 |
| S-H | CS(=O)(=O)CC#CC[S] + [H] | 88.0 |
| C-H | CS(=O)(=O)CC#C[CH]S + [H] | 84.4 |
| C-S | [CH3] + O=[S](=O)CC#CCS | 73.4 |
| C-S | [CH2]C#CCS(C)(=O)=O + [SH] | 62.3 |
| C-S | C[S](=O)=O + [CH2]C#CCS | 59.4 |

CCC1CCOCS1:

| bond | radicals formed | bond dissociation enthalpy (kcal/mol) |
| --- | --- | --- |
| C-H | [CH2]CC1CCOCS1 + [H] | 101.5 |
| C-H | CCC1[CH]COCS1 + [H] | 99.5 |
| C-H | C[CH]C1CCOCS1 + [H] | 98.1 |
| C-H | CC[C]1CCOCS1 + [H] | 93.1 |
| C-H | CCC1CCO[CH]S1 + [H] | 92.3 |
| C-C | [CH3] + [CH2]C1CCOCS1 | 89.5 |
| C-C | [CH2]C + [CH]1CCOCS1 | 83.3 |